Conformers, calculated (isolated molecules, atoms numbered as in the SMILES, hydrogens last, from a machine-learned potential, ±0.4 kJ/mol)

C#CCOC(=O)c1cc(/N=N/c2ncon2)cc(B(O)O)c1

| conformer | shape | relative energy (kJ/mol) |
| --- | --- | --- |
| 1 | C2-C3-O4-C5 -180°; C3-O4-C5-O6 0°; O4-C5-C7-C8 -1°; C8-C9-N10-N11 1°; N10-N11-C12-N13 0° | 0.00 |
| 2 | C2-C3-O4-C5 -79°; C3-O4-C5-O6 -3°; O4-C5-C7-C8 0°; C8-C9-N10-N11 4°; N10-N11-C12-N13 1° | 0.59 |
| 3 | C2-C3-O4-C5 80°; C3-O4-C5-O6 2°; O4-C5-C7-C8 -1°; C8-C9-N10-N11 178°; N10-N11-C12-N13 -2° | 1.77 |
| 4 | C2-C3-O4-C5 178°; C3-O4-C5-O6 0°; O4-C5-C7-C8 179°; C8-C9-N10-N11 3°; N10-N11-C12-N13 3° | 9.12 |
| 5 | C2-C3-O4-C5 179°; C3-O4-C5-O6 0°; O4-C5-C7-C8 178°; C8-C9-N10-N11 178°; N10-N11-C12-N13 -1° | 13.37 |

C#CCOC(=O)c1nnn[nH]1

| conformer | shape | relative energy (kJ/mol) |
| --- | --- | --- |
| 1 | C2-C3-O4-C5 78°; C3-O4-C5-O6 2°; O4-C5-C7-N8 0° | 0.00 |
| 2 | C2-C3-O4-C5 179°; C3-O4-C5-O6 0°; O4-C5-C7-N8 0° | 1.32 |
| 3 | C2-C3-O4-C5 179°; C3-O4-C5-O6 0°; O4-C5-C7-N8 180° | 5.54 |
| 4 | C2-C3-O4-C5 82°; C3-O4-C5-O6 3°; O4-C5-C7-N8 -177° | 6.86 |

C#CCO[C@]1(C(F)F)CC[C@@](F)([N+](=O)[O-])CC1

| conformer | shape | relative energy (kJ/mol) |
| --- | --- | --- |
| 1 | C2-C3-O4-C5 -154°; C3-O4-C5-C6 -71°; O4-C5-C6-F7 69°; C10-C11-N13-O14 -4°; O4 on C5 axial; C6 on C5 equatorial; F12 on C11 equatorial; N13 on C11 axial | 0.00 |
| 2 | C2-C3-O4-C5 170°; C3-O4-C5-C6 75°; O4-C5-C6-F7 170°; C10-C11-N13-O14 44°; O4 on C5 axial; C6 on C5 equatorial; F12 on C11 equatorial; N13 on C11 axial | 2.00 |
| 3 | C2-C3-O4-C5 161°; C3-O4-C5-C6 54°; O4-C5-C6-F7 55°; C10-C11-N13-O14 -5°; O4 on C5 axial; C6 on C5 equatorial; F12 on C11 equatorial; N13 on C11 axial | 5.61 |
| 4 | C2-C3-O4-C5 91°; C3-O4-C5-C6 85°; O4-C5-C6-F7 170°; C10-C11-N13-O14 62°; O4 on C5 equatorial; C6 on C5 axial; F12 on C11 axial; N13 on C11 equatorial | 6.02 |
| 5 | C2-C3-O4-C5 -171°; C3-O4-C5-C6 -74°; O4-C5-C6-F7 -167°; C10-C11-N13-O14 61°; O4 on C5 equatorial; C6 on C5 axial; F12 on C11 axial; N13 on C11 equatorial | 8.06 |

C#CCO[C@]1(C(F)F)CC[C@](F)([N+](=O)[O-])CC1

| conformer | shape | relative energy (kJ/mol) |
| --- | --- | --- |
| 1 | C2-C3-O4-C5 -158°; C3-O4-C5-C6 -73°; O4-C5-C6-F7 -172°; C10-C11-N13-O14 116°; O4 on C5 axial; C6 on C5 equatorial; F12 on C11 axial; N13 on C11 equatorial | 0.00 |
| 2 | C2-C3-O4-C5 175°; C3-O4-C5-C6 76°; O4-C5-C6-F7 -72°; C10-C11-N13-O14 -61°; O4 on C5 axial; C6 on C5 equatorial; F12 on C11 axial; N13 on C11 equatorial | 0.02 |
| 3 | C2-C3-O4-C5 152°; C3-O4-C5-C6 71°; O4-C5-C6-F7 -69°; C10-C11-N13-O14 -62°; O4 on C5 axial; C6 on C5 equatorial; F12 on C11 axial; N13 on C11 equatorial | 0.05 |
| 4 | C2-C3-O4-C5 86°; C3-O4-C5-C6 61°; O4-C5-C6-F7 -78°; C10-C11-N13-O14 114°; O4 on C5 axial; C6 on C5 equatorial; F12 on C11 axial; N13 on C11 equatorial | 1.77 |
| 5 | C2-C3-O4-C5 157°; C3-O4-C5-C6 60°; O4-C5-C6-F7 47°; C10-C11-N13-O14 120°; O4 on C5 axial; C6 on C5 equatorial; F12 on C11 axial; N13 on C11 equatorial | 2.98 |